Calculated reaction enthalpies from bond strengths (isolated molecules, 298.15 K, bond dissociation enthalpies in kcal/mol, machine-learned potential, ±0.5 kcal/mol):

CN(C)C(=O)C=O + hydrogen peroxide, OO → CN(CO)C(=O)C=O + water, O: ΔH -68.4 kcal/mol
  broken: C-H in CN(C)C(=O)C=O 92.1, O-O in hydrogen peroxide, OO 50.1
  formed: C-O in CN(CO)C(=O)C=O 92.0, H-O in water, O 118.6

COC(=O)C(=O)C1CC1 + chloromethane, CCl → methane, C + O=C(OCCl)C(=O)C1CC1: ΔH -3.2 kcal/mol
  broken: H-C in COC(=O)C(=O)C1CC1 99.4, C-Cl in chloromethane, CCl 83.6
  formed: H-C in methane, C 104.7, C-Cl in O=C(OCCl)C(=O)C1CC1 81.5

COC(=O)C(=O)C1CO1 + bromine, BrBr → bromooxirane, BrC1CO1 + COC(=O)C(=O)Br: ΔH -5.1 kcal/mol
  broken: C-C in COC(=O)C(=O)C1CO1 88.5, Br-Br in bromine, BrBr 46.0
  formed: C-Br in bromooxirane, BrC1CO1 74.2, C-Br in COC(=O)C(=O)Br 65.4